Bond lengths and angles (calculated, isolated molecules, atoms numbered as in the SMILES, hydrogens last):

**CN(C(=O)N(C(=O)O)[C@@]1(C)CCC[C@@H](Cl)C1)c1ccccc1**

bond      length (Å)
C1-N2     1.459
N2-C3     1.353
C3=O4     1.211
C3-N5     1.449
N5-C6     1.361
C6=O7     1.213
C6-O8     1.351
N5-C9     1.497
C9-C10    1.529
C9-C11    1.534
C11-C12   1.526
C12-C13   1.526
C13-C14   1.514
C14-Cl15  1.798
C14-C16   1.520
N2-C17    1.425
C17:C18   1.393
C18:C19   1.390
C19:C20   1.391
C20:C21   1.391
C21:C22   1.390
C16-C9    1.541
C22:C17   1.392

angle      value (degrees)
C1-N2-C3   116.2
C1-N2-C17  118.8
C3-N2-C17  124.7
N2-C3-O4   123.4
N2-C3-N5   115.2
O4-C3-N5   121.4
C3-N5-C6   112.0
C3-N5-C9   117.8
C6-N5-C9   125.7
N5-C6-O7   123.8
N5-C6-O8   114.3
O7-C6-O8   121.9
N5-C9-C10  108.6
N5-C9-C11  110.0

**CP(C)c1cnccc1SCc1nnoc1[N+](=O)[O-]**

bond     length (Å)
C1-P2    1.833
P2-C3    1.837
P2-C4    1.834
C4:C5    1.401
C5:N6    1.334
N6:C7    1.334
C7:C8    1.388
C8:C9    1.390
C9-S10   1.777
S10-C11  1.824
C11-C12  1.480
C12:N13  1.379
N13:N14  1.258
N14:O15  1.426
O15:C16  1.320
C16-N17  1.436
N17=O18  1.224
N17-O19  1.216
C9:C4    1.402
C16:C12  1.357

angle       value (degrees)
C1-P2-C3    99.0
C1-P2-C4    101.7
C3-P2-C4    100.7
P2-C4-C5    123.3
P2-C4-C9    120.3
C5-C4-C9    116.2
C4-C5-N6    124.9
C5-N6-C7    117.3
N6-C7-C8    123.2
C7-C8-C9    118.8
C8-C9-S10   119.8
C8-C9-C4    119.5
S10-C9-C4   120.7
C9-S10-C11  98.7

**CS[C@@H]1CCC[C@@](O)(O[C@H](CCO)S(=O)(=O)[C@@H]2O[C@@]2(C=O)SC)C1**

bond     length (Å)
C1-S2    1.801
S2-C3    1.826
C3-C4    1.529
C4-C5    1.526
C5-C6    1.524
C6-C7    1.519
C7-O8    1.405
C7-O9    1.421
O9-C10   1.403
C10-C11  1.527
C11-C12  1.526
C12-O13  1.409
C10-S14  1.809
S14=O15  1.438
S14=O16  1.433
S14-C17  1.780
C17-O18  1.406
O18-C19  1.429
C19-C20  1.517
C20=O21  1.203
C19-S22  1.786
S22-C23  1.807
C7-C24   1.530
C24-C3   1.531
C19-C17  1.479

angle      value (degrees)
C1-S2-C3   100.1
S2-C3-C4   108.6
S2-C3-C24  113.8
C4-C3-C24  110.6
C3-C4-C5   112.1
C4-C5-C6   110.9
C5-C6-C7   111.0
C6-C7-O8   111.2
C6-C7-O9   105.0
C6-C7-C24  111.0
O8-C7-O9   106.6
O8-C7-C24  112.1
O9-C7-C24  110.7
C7-O9-C10  116.4

**CS[C@@H]1CCC[C@](O)(O[C@@H](CCO)S(=O)(=O)[C@H]2O[C@@]2(C=O)SC)C1**

bond     length (Å)
C1-S2    1.801
S2-C3    1.811
C3-C4    1.526
C4-C5    1.526
C5-C6    1.524
C6-C7    1.517
C7-O8    1.392
C7-O9    1.450
O9-C10   1.393
C10-C11  1.524
C11-C12  1.523
C12-O13  1.416
C10-S14  1.824
S14=O15  1.441
S14=O16  1.434
S14-C17  1.799
C17-O18  1.397
O18-C19  1.436
C19-C20  1.518
C20=O21  1.201
C19-S22  1.770
S22-C23  1.806
C7-C24   1.520
C24-C3   1.525
C19-C17  1.473

angle      value (degrees)
C1-S2-C3   100.3
S2-C3-C4   108.1
S2-C3-C24  112.3
C4-C3-C24  110.3
C3-C4-C5   110.9
C4-C5-C6   111.4
C5-C6-C7   110.6
C6-C7-O8   112.6
C6-C7-O9   104.8
C6-C7-C24  111.9
O8-C7-O9   111.5
O8-C7-C24  107.1
O9-C7-C24  109.1
C7-O9-C10  117.6